Molecules in contact, computed (gas phase, best geometry found, against the relaxed molecules far apart, ±0.4 kJ/mol):

| pair | interaction energy (kJ/mol) |
| --- | --- |
| ClC1=CCC1 with COC=O | -17 |